Molecules relaxed and distorted, computed positions (Å). Atoms in the order of the SMILES, hydrogens last

C#CC[C@H](CN)C(F)(F)F

5461 meV higher:
C1: at (2.451, 0.347, 2.172)
C2: at (1.519, -0.433, 1.410)
C3: at (0.438, -0.984, 0.614)
C4: at (0.255, -0.084, -0.518)
C5: at (-0.483, 1.173, -0.256)
N6: at (-1.548, 1.012, 0.444)
C7: at (-0.463, -1.051, -1.602)
F8: at (0.360, -2.089, -2.005)
F9: at (-0.639, -0.458, -2.664)
F10: at (-1.776, -1.478, -0.943)
H11: at (3.060, 0.955, 2.788)
H12: at (-0.375, -0.941, 1.128)
H13: at (0.989, -2.021, 0.451)
H14: at (1.183, 0.062, -1.035)
H15: at (-0.804, 1.680, -1.434)
H16: at (0.366, 1.760, 0.407)
H17: at (-2.324, 0.507, 0.027)
H18: at (-1.865, 1.921, 0.774)

Relaxed:
C1: at (2.340, 0.377, 2.184)
C2: at (1.538, -0.234, 1.523)
C3: at (0.572, -0.950, 0.696)
C4: at (0.265, -0.173, -0.589)
C5: at (-0.435, 1.158, -0.313)
N6: at (-1.640, 0.986, 0.492)
C7: at (-0.516, -1.040, -1.549)
F8: at (0.178, -2.129, -1.904)
F9: at (-0.813, -0.381, -2.678)
F10: at (-1.677, -1.471, -1.033)
H11: at (3.045, 0.902, 2.778)
H12: at (-0.352, -1.088, 1.255)
H13: at (0.972, -1.933, 0.448)
H14: at (1.201, 0.044, -1.107)
H15: at (-0.604, 1.669, -1.264)
H16: at (0.265, 1.763, 0.263)
H17: at (-2.401, 0.623, -0.064)
H18: at (-1.939, 1.875, 0.863)

C/C=C\OCC1CC1

978 meV higher:
C1: at (-2.956, 0.686, 1.057)
C2: at (-1.869, 0.010, 1.636)
C3: at (-0.951, -0.678, 0.959)
O4: at (-0.904, -0.747, -0.396)
C5: at (0.318, -0.959, -1.076)
C6: at (1.226, 0.205, -1.132)
C7: at (2.657, 0.083, -1.338)
C8: at (2.082, 0.596, -0.009)
H9: at (-3.944, 0.320, 1.309)
H10: at (-2.896, 0.780, -0.120)
H11: at (-3.000, 1.814, 1.366)
H12: at (-1.781, -0.019, 2.713)
H13: at (-0.108, -1.126, 1.302)
H14: at (0.870, -1.818, -0.463)
H15: at (0.056, -1.341, -2.022)
H16: at (0.773, 1.079, -1.645)
H17: at (3.147, 0.804, -1.957)
H18: at (2.977, -0.965, -1.284)
H19: at (2.269, 1.627, 0.266)
H20: at (2.086, -0.092, 0.829)

Relaxed:
C1: at (-2.993, 0.751, 1.004)
C2: at (-1.838, 0.024, 1.614)
C3: at (-0.907, -0.635, 0.927)
O4: at (-0.949, -0.766, -0.430)
C5: at (0.311, -1.011, -1.038)
C6: at (1.164, 0.218, -1.121)
C7: at (2.646, 0.047, -1.298)
C8: at (2.096, 0.557, 0.005)
H9: at (-3.942, 0.311, 1.315)
H10: at (-2.942, 0.713, -0.081)
H11: at (-3.005, 1.796, 1.316)
H12: at (-1.741, 0.011, 2.691)
H13: at (-0.083, -1.144, 1.417)
H14: at (0.844, -1.797, -0.489)
H15: at (0.079, -1.388, -2.032)
H16: at (0.704, 1.049, -1.639)
H17: at (3.161, 0.741, -1.943)
H18: at (3.033, -0.961, -1.316)
H19: at (2.241, 1.599, 0.246)
H20: at (2.122, -0.112, 0.852)

C[SiH2]C(C)C

Relaxed:
C1: at (2.069, 1.267, -0.217)
Si2: at (0.395, 1.021, 0.574)
C3: at (-0.647, -0.234, -0.352)
C4: at (-2.037, -0.357, 0.275)
C5: at (0.040, -1.600, -0.408)
H6: at (2.644, 2.021, 0.319)
H7: at (2.645, 0.342, -0.212)
H8: at (1.964, 1.596, -1.251)
H9: at (0.565, 0.545, 1.968)
H10: at (-0.328, 2.314, 0.624)
H11: at (-0.762, 0.137, -1.377)
H12: at (-2.652, -1.070, -0.276)
H13: at (-1.967, -0.712, 1.305)
H14: at (-2.562, 0.599, 0.288)
H15: at (-0.570, -2.319, -0.960)
H16: at (1.015, -1.551, -0.893)
H17: at (0.187, -2.000, 0.597)

1006 meV higher:
C1: at (2.085, 1.279, -0.247)
Si2: at (0.408, 0.958, 0.591)
C3: at (-0.722, -0.240, -0.331)
C4: at (-2.041, -0.360, 0.243)
C5: at (0.012, -1.608, -0.479)
H6: at (2.657, 2.082, 0.400)
H7: at (2.697, 0.414, -0.237)
H8: at (1.973, 1.558, -1.269)
H9: at (0.581, 0.583, 1.850)
H10: at (-0.347, 2.282, 0.613)
H11: at (-0.842, 0.121, -1.370)
H12: at (-2.671, -1.085, -0.318)
H13: at (-1.966, -0.703, 1.306)
H14: at (-2.503, 0.609, 0.266)
H15: at (-0.616, -2.371, -0.939)
H16: at (0.992, -1.570, -0.817)
H17: at (0.271, -2.024, 0.629)

Cc1ccc(C[C@H](CO)OC(F)(F)F)cc1

Relaxed:
C1: at (2.506, 3.265, -2.087)
C2: at (1.823, 2.265, -1.198)
C3: at (0.943, 2.675, -0.197)
C4: at (0.334, 1.750, 0.644)
C5: at (0.586, 0.387, 0.508)
C6: at (-0.096, -0.631, 1.382)
C7: at (-1.198, -1.364, 0.628)
C8: at (-2.392, -0.488, 0.327)
O9: at (-3.363, -1.155, -0.447)
O10: at (-1.712, -2.443, 1.459)
C11: at (-1.268, -3.668, 1.166)
F12: at (-1.721, -4.508, 2.081)
F13: at (0.069, -3.747, 1.148)
F14: at (-1.686, -4.093, -0.032)
C15: at (1.468, -0.025, -0.491)
C16: at (2.073, 0.900, -1.331)
H17: at (1.900, 4.162, -2.208)
H18: at (2.696, 2.845, -3.073)
H19: at (3.465, 3.567, -1.665)
H20: at (0.731, 3.729, -0.074)
H21: at (-0.347, 2.093, 1.413)
H22: at (0.625, -1.367, 1.734)
H23: at (-0.532, -0.152, 2.261)
H24: at (-0.820, -1.789, -0.302)
H25: at (-2.063, 0.374, -0.250)
H26: at (-2.811, -0.129, 1.273)
H27: at (-3.649, -1.926, 0.046)
H28: at (1.684, -1.080, -0.612)
H29: at (2.753, 0.557, -2.102)

527 meV higher:
C1: at (2.518, 3.289, -2.086)
C2: at (1.782, 2.262, -1.177)
C3: at (0.955, 2.698, -0.210)
C4: at (0.311, 1.767, 0.638)
C5: at (0.581, 0.367, 0.514)
C6: at (-0.064, -0.685, 1.372)
C7: at (-1.201, -1.402, 0.631)
C8: at (-2.378, -0.501, 0.344)
O9: at (-3.367, -1.156, -0.467)
O10: at (-1.729, -2.399, 1.461)
C11: at (-1.281, -3.657, 1.229)
F12: at (-1.717, -4.513, 2.102)
F13: at (0.077, -3.738, 1.128)
F14: at (-1.724, -4.062, 0.001)
C15: at (1.467, -0.046, -0.492)
C16: at (2.050, 0.912, -1.321)
H17: at (1.898, 4.156, -2.200)
H18: at (2.708, 2.859, -3.096)
H19: at (3.470, 3.545, -1.701)
H20: at (0.736, 3.704, -0.060)
H21: at (-0.352, 2.094, 1.385)
H22: at (0.601, -1.406, 1.746)
H23: at (-0.522, -0.163, 2.242)
H24: at (-0.826, -1.782, -0.299)
H25: at (-2.051, 0.347, -0.269)
H26: at (-2.786, -0.136, 1.258)
H27: at (-3.683, -1.948, 0.036)
H28: at (1.682, -1.096, -0.616)
H29: at (2.774, 0.593, -2.055)

C=C[C@H](O/C=C\CC)C(F)F

Relaxed:
C1: at (-2.162, -1.028, -0.146)
C2: at (-2.441, 0.255, 0.074)
C3: at (-1.394, 1.297, 0.340)
O4: at (-0.081, 0.791, 0.268)
C5: at (0.423, 0.673, -1.001)
C6: at (1.570, 0.045, -1.243)
C7: at (2.411, -0.636, -0.209)
C8: at (2.468, -2.147, -0.426)
C9: at (-1.527, 1.860, 1.742)
F10: at (-0.706, 2.923, 1.895)
F11: at (-2.797, 2.304, 1.925)
H12: at (-2.952, -1.739, -0.335)
H13: at (-1.143, -1.388, -0.151)
H14: at (-3.465, 0.608, 0.073)
H15: at (-1.518, 2.141, -0.350)
H16: at (-0.169, 1.136, -1.781)
H17: at (1.896, 0.017, -2.274)
H18: at (3.423, -0.229, -0.243)
H19: at (2.014, -0.417, 0.782)
H20: at (1.473, -2.584, -0.349)
H21: at (3.107, -2.625, 0.316)
H22: at (2.861, -2.385, -1.414)
H23: at (-1.293, 1.125, 2.511)

6184 meV higher:
C1: at (-2.165, -1.032, -0.194)
C2: at (-2.429, 0.258, 0.155)
C3: at (-1.233, 1.403, 0.430)
O4: at (-0.033, 0.913, 0.369)
C5: at (0.435, 0.589, -0.955)
C6: at (1.479, 0.073, -1.308)
C7: at (2.377, -0.736, -0.197)
C8: at (2.589, -2.230, -0.397)
C9: at (-1.421, 1.875, 1.770)
F10: at (-0.783, 3.044, 1.990)
F11: at (-2.847, 2.300, 1.953)
H12: at (-2.875, -1.585, -0.226)
H13: at (-1.012, -1.432, -0.280)
H14: at (-3.518, 0.586, 0.084)
H15: at (-1.464, 2.231, -0.467)
H16: at (0.100, 1.093, -1.713)
H17: at (1.833, 0.169, -2.406)
H18: at (3.448, -0.256, -0.148)
H19: at (2.154, -0.397, 0.851)
H20: at (1.599, -2.553, -0.425)
H21: at (2.862, -2.647, 0.322)
H22: at (3.059, -2.325, -1.483)
H23: at (-1.182, 1.174, 2.510)

CC(=O)CCC(=O)/N=C/O

3144 meV higher:
C1: at (0.162, -2.579, -1.666)
C2: at (0.418, -1.513, -0.656)
O3: at (1.178, -0.806, -0.605)
C4: at (-0.852, -1.280, 0.452)
C5: at (-0.616, -0.059, 1.225)
C6: at (-0.679, 1.198, 0.350)
O7: at (-1.163, 1.320, -0.653)
N8: at (0.089, 2.333, 0.925)
C9: at (0.900, 2.860, 0.222)
O10: at (1.576, 3.972, 0.579)
H11: at (1.038, -2.676, -2.200)
H12: at (-0.165, -3.525, -1.079)
H13: at (-0.750, -2.358, -2.264)
H14: at (-1.782, -1.175, -0.206)
H15: at (-0.967, -2.123, 1.042)
H16: at (0.338, -0.091, 1.784)
H17: at (-1.358, 0.094, 1.958)
H18: at (1.092, 2.630, -0.898)
H19: at (1.428, 4.126, 1.476)

Relaxed:
C1: at (0.113, -2.592, -1.601)
C2: at (0.283, -1.478, -0.604)
O3: at (1.259, -0.759, -0.603)
C4: at (-0.838, -1.285, 0.396)
C5: at (-0.612, -0.053, 1.248)
C6: at (-0.588, 1.189, 0.393)
O7: at (-1.176, 1.272, -0.661)
N8: at (0.124, 2.260, 0.964)
C9: at (0.918, 2.862, 0.181)
O10: at (1.625, 3.924, 0.562)
H11: at (1.017, -2.706, -2.189)
H12: at (-0.128, -3.525, -1.093)
H13: at (-0.725, -2.353, -2.257)
H14: at (-1.775, -1.210, -0.156)
H15: at (-0.904, -2.185, 1.012)
H16: at (0.324, -0.116, 1.798)
H17: at (-1.413, 0.067, 1.980)
H18: at (1.115, 2.573, -0.846)
H19: at (1.381, 4.115, 1.476)